A relaxed molecule: calculated positions (bohr); atoms in the order of the SMILES, hydrogens last

CC#Cc1ccc(B(O)O)cc1

atom x y z
C1 -7.532 0.126 -5.675
C2 -5.330 0.099 -4.017
C3 -3.504 0.067 -2.645
C4 -1.345 0.026 -1.018
C5 0.926 1.148 -1.775
C6 3.012 1.103 -0.190
C7 2.901 -0.051 2.187
B8 5.250 -0.092 3.960
O9 7.421 1.036 3.124
O10 5.022 -1.250 6.259
C11 0.619 -1.168 2.924
C12 -1.477 -1.136 1.352
H13 -8.159 -1.791 -6.078
H14 -7.090 1.047 -7.460
H15 -9.093 1.139 -4.798
H16 1.032 2.047 -3.607
H17 4.760 1.976 -0.794
H18 8.818 0.975 4.271
H19 6.508 -1.223 7.289
H20 0.496 -2.074 4.752
H21 -3.232 -2.002 1.939

Bonds of each atom but hydrogen, with their lengths:
C1: C2 2.757, H13 2.057, H14 2.057, H15 2.057
C2: C1 2.757, C3 2.284
C3: C2 2.284, C4 2.704
C4: C3 2.704, C5 2.644, C12 2.643
C5: C4 2.644, C6 2.620, H16 2.043
C6: C5 2.620, C7 2.645, H17 2.045
C7: C6 2.645, B8 2.943, C11 2.645
B8: C7 2.943, O9 2.585, O10 2.584
O9: B8 2.585, H18 1.809
O10: B8 2.584, H19 1.808
C11: C7 2.645, C12 2.620, H20 2.044
C12: C4 2.643, C11 2.620, H21 2.043

Triple bond: C2#C3
Aromatic bonds: C4:C5, C4:C12, C5:C6, C6:C7, C7:C11, C11:C12